Distorted molecules: computed positions (Å) and forces (eV/Å, ±0.009); atoms in the order of the SMILES, hydrogens last

NC(=O)[C@H]1C=C(c2ccco2)C1

Energy above the relaxed shape: 0.925 eV

atom x y z Fx Fy Fz
N1 -1.945 0.283 -2.516 1.374 -0.666 1.061
C2 -2.298 -0.886 -1.881 -1.073 0.567 -0.498
O3 -3.394 -1.424 -2.036 0.980 0.518 -0.014
C4 -1.295 -1.399 -0.928 1.610 -2.894 1.113
C5 0.233 -0.996 -1.029 -2.494 -1.681 -2.782
C6 0.164 -0.391 0.104 0.984 2.543 4.861
C7 1.137 0.356 0.920 1.259 -1.377 -2.773
C8 1.109 0.946 2.114 -2.899 0.550 2.201
C9 2.347 1.516 2.402 2.932 0.366 -1.342
C10 3.129 1.206 1.283 -0.339 -0.013 0.892
O11 2.464 0.478 0.361 -2.290 0.231 1.345
C12 -1.271 -0.709 0.535 1.566 1.557 -4.917
H13 -1.052 0.750 -2.300 -1.079 -0.535 -0.287
H14 -2.629 0.716 -3.071 -0.649 0.593 -0.632
H15 -1.415 -2.537 -0.832 -0.051 1.639 -0.260
H16 0.948 -1.193 -1.807 0.231 0.173 0.074
H17 0.192 1.028 2.767 1.231 -0.245 -0.964
H18 2.735 2.100 3.243 -0.582 -0.440 -0.396
H19 4.151 1.345 0.997 0.257 0.355 0.326
H20 -1.392 -1.315 1.328 -0.415 -2.118 2.574
H21 -1.936 0.116 0.512 -0.551 0.878 0.418

C[C@H]1CC[C@@H]1F

Energy above the relaxed shape: 6.185 eV

atom x y z Fx Fy Fz
C1 -1.252 -0.565 1.325 2.094 7.861 0.737
C2 0.221 -0.051 0.574 -11.795 -5.181 -5.265
C3 0.395 -1.189 -0.659 -9.268 15.162 -1.525
C4 1.081 0.346 -1.253 -14.038 -1.982 -5.775
C5 0.217 1.111 -0.356 -3.401 0.312 1.105
F6 0.481 2.373 0.212 0.979 -0.847 -0.400
H7 -2.107 -0.498 0.668 0.164 -0.416 -0.332
H8 -1.197 -1.355 1.974 0.353 -2.231 1.061
H9 -1.430 0.455 2.116 0.127 -2.853 -1.948
H10 0.900 0.050 1.178 7.442 0.161 6.486
H11 1.063 -1.736 -0.596 10.719 -9.806 1.061
H12 -0.478 -1.341 -1.354 0.913 -0.173 1.483
H13 0.871 0.596 -2.320 0.379 -0.458 0.566
H14 1.928 0.420 -1.100 14.632 0.817 2.912
H15 -0.810 1.274 -0.750 0.703 -0.364 -0.168

CC(=O)N/C=C\C(=O)OCCF

Energy above the relaxed shape: 0.457 eV

atom x y z Fx Fy Fz
C1 3.651 -1.497 -0.237 1.843 -0.084 -1.585
C2 2.969 -0.649 -1.255 -0.060 2.747 -1.493
O3 3.503 -0.107 -2.234 -0.476 -1.434 1.424
N4 1.647 -0.307 -0.943 -0.058 -1.925 2.625
C5 0.861 0.505 -1.678 0.846 0.034 -0.417
C6 -0.403 0.825 -1.415 -0.149 -0.375 0.210
C7 -1.065 0.271 -0.290 -1.912 -0.140 1.642
O8 -0.619 -0.483 0.562 0.405 -0.010 -0.294
O9 -2.372 0.704 -0.191 0.612 -0.284 -0.046
C10 -3.098 0.195 0.946 -1.991 0.861 -1.750
C11 -2.815 0.939 2.173 0.877 1.569 1.058
F12 -3.253 2.277 2.096 0.050 -0.618 -0.229
H13 3.056 -2.336 -0.007 -0.570 -1.116 0.289
H14 3.848 -0.962 0.668 -0.011 0.541 0.477
H15 4.641 -1.799 -0.683 -1.120 0.149 0.580
H16 1.231 -0.710 -0.047 0.472 0.785 -1.782
H17 1.370 0.904 -2.522 0.255 0.260 -0.659
H18 -0.978 1.418 -2.066 -0.336 0.702 -0.620
H19 -4.204 0.311 0.673 1.601 -0.097 0.277
H20 -2.893 -0.834 1.079 0.295 -1.046 0.187
H21 -3.320 0.514 3.021 -0.276 -0.373 0.277
H22 -1.741 0.993 2.397 -0.300 -0.144 -0.172

C=Cc1cccc(C#N)c1

Energy above the relaxed shape: 0.436 eV

atom x y z Fx Fy Fz
C1 -0.964 1.591 -2.479 -1.846 0.708 -0.578
C2 0.023 1.025 -1.846 0.526 -1.383 1.599
C3 -0.061 0.305 -0.529 1.405 0.541 -1.499
C4 -1.187 0.169 0.208 -4.410 1.452 0.100
C5 -1.266 -0.459 1.451 3.144 -0.218 -1.786
C6 -0.081 -1.042 1.909 0.091 0.056 1.341
C7 1.138 -0.902 1.207 -2.290 0.124 -0.781
C8 2.306 -1.519 1.674 0.646 0.058 0.527
N9 3.274 -1.951 2.133 0.350 -0.304 0.039
C10 1.103 -0.253 -0.032 0.225 -0.304 0.951
H11 -0.862 2.058 -3.445 0.165 0.002 -0.016
H12 -1.963 1.588 -2.056 0.020 0.130 -0.075
H13 0.970 0.977 -2.317 0.929 0.057 -0.236
H14 -2.165 0.672 -0.191 1.868 -1.039 0.745
H15 -2.144 -0.530 1.980 -1.755 -0.102 1.047
H16 -0.081 -1.514 2.906 0.111 0.105 -0.713
H17 2.015 -0.166 -0.556 0.822 0.120 -0.666